**Calculated proton affinities (isolated molecules, 298.15 K, from a machine-learned potential, ±0.02 eV)**

BrC1COCO1:

ion formed	atom	proton affinity (eV)
BrC1C[OH+]CO1	O	7.879
BrC1COC[OH+]1	O	7.793

C1CC(C2COCO2)C1:

ion formed	atom	proton affinity (eV)
C1CC(C2COC[OH+]2)C1	O	8.476
C1CC(C2C[OH+]CO2)C1	O	8.372